Relaxed molecules: calculated positions (bohr); atoms in the order of the SMILES, hydrogens last

{"atoms": ["O", "C", "C", "C", "C", "C", "C", "C", "C", "C", "C", "C", "C", "C", "C", "H", "H", "H", "H", "H", "H", "H", "H", "H", "H", "H", "H", "H", "H"],
 "positions": [[1.792, 5.053, -6.417], [1.555, 2.737, -7.731], [-0.793, 1.26, -6.94], [-0.713, 0.577, -4.184], [0.636, -1.53, -3.347], [0.801, -2.103, -0.792], [-0.372, -0.576, 1.017], [-0.205, -1.188, 3.738], [-0.322, -3.69, 4.571], [-0.17, -4.263, 7.129], [0.103, -2.342, 8.901], [0.228, 0.157, 8.094], [0.073, 0.727, 5.535], [-1.716, 1.535, 0.183], [-1.883, 2.1, -2.378], [1.846, 4.679, -4.642], [1.439, 3.228, -9.724], [3.237, 1.565, -7.456], [-0.913, -0.449, -8.09], [-2.458, 2.405, -7.334], [1.571, -2.732, -4.713], [1.878, -3.731, -0.188], [-0.577, -5.193, 3.208], [-0.285, -6.209, 7.739], [0.22, -2.786, 10.89], [0.456, 1.662, 9.455], [0.21, 2.671, 4.919], [-2.681, 2.715, 1.544], [-2.957, 3.729, -2.988]]}

Bonds of each atom but hydrogen, with their lengths:
O1: C2 2.673, H16 1.815
C2: O1 2.673, C3 2.884, H17 2.056, H18 2.068
C3: C2 2.884, C4 2.840, H19 2.063, H20 2.059
C4: C3 2.840, C5 2.638, C15 2.636
C5: C4 2.638, C6 2.624, H21 2.046
C6: C5 2.624, C7 2.642, H22 2.043
C7: C6 2.642, C8 2.794, C14 2.638
C8: C7 2.794, C9 2.640, C13 2.641
C9: C8 2.640, C10 2.626, H23 2.045
C10: C9 2.626, C11 2.628, H24 2.043
C11: C10 2.628, C12 2.629, H25 2.041
C12: C11 2.629, C13 2.626, H26 2.042
C13: C8 2.641, C12 2.626, H27 2.044
C14: C7 2.638, C15 2.628, H28 2.044
C15: C4 2.636, C14 2.628, H29 2.044

Aromatic bonds: C4:C5, C4:C15, C5:C6, C6:C7, C7:C14, C8:C9, C8:C13, C9:C10, C10:C11, C11:C12, C12:C13, C14:C15

SMILES: OCCc1ccc(-c2ccccc2)cc1


{"atoms": ["C", "O", "C", "O", "C", "C", "C", "C", "C", "O", "C", "C", "C", "C", "Cl", "C", "C", "H", "H", "H", "H", "H", "H", "H", "H", "H", "H", "H", "H", "H"],
 "positions": [[-2.889, -3.645, 1.035], [-2.168, -1.569, -0.503], [0.261, -0.609, 0.007], [2.119, -2.485, -0.208], [0.664, 1.501, -1.949], [0.409, 0.622, -4.6], [-1.235, 1.153, -6.487], [-0.51, -0.371, -8.605], [1.521, -1.725, -7.846], [2.125, -1.146, -5.406], [0.428, 0.473, 2.657], [2.563, 0.134, 4.155], [2.699, 1.204, 6.552], [0.68, 2.618, 7.44], [0.836, 3.954, 10.424], [-1.469, 2.981, 5.977], [-1.579, 1.904, 3.587], [-1.558, -5.202, 0.848], [-3.015, -3.1, 3.022], [-4.74, -4.229, 0.37], [2.335, -2.845, -1.98], [2.535, 2.303, -1.62], [-0.732, 2.974, -1.623], [-2.789, 2.459, -6.376], [-1.379, -0.445, -10.44], [2.709, -3.097, -8.751], [4.115, -0.982, 3.444], [4.35, 0.941, 7.722], [-3.024, 4.082, 6.707], [-3.254, 2.15, 2.441]]}

Bonds of each atom but hydrogen, with their lengths:
C1: O2 2.682, H18 2.057, H19 2.064, H20 2.052
O2: C1 2.682, C3 2.661
C3: O2 2.661, O4 2.649, C5 2.905, C11 2.867
O4: C3 2.649, H21 1.821
C5: C3 2.905, C6 2.805, H22 2.062, H23 2.055
C6: C5 2.805, C7 2.558, O10 2.592
C7: C6 2.558, C8 2.708, H24 2.033
C8: C7 2.708, C9 2.556, H25 2.032
C9: C8 2.556, O10 2.579, H26 2.028
O10: C6 2.592, C9 2.579
C11: C3 2.867, C12 2.630, C17 2.635
C12: C11 2.630, C13 2.628, H27 2.040
C13: C12 2.628, C14 2.620, H28 2.041
C14: C13 2.620, Cl15 3.273, C16 2.625
Cl15: C14 3.273
C16: C14 2.625, C17 2.624, H29 2.040
C17: C11 2.635, C16 2.624, H30 2.044

Aromatic bonds: C6:C7, C6:O10, C7:C8, C8:C9, C9:O10, C11:C12, C11:C17, C12:C13, C13:C14, C14:C16, C16:C17

SMILES: CO[C@@](O)(Cc1ccco1)c1ccc(Cl)cc1


{"atoms": ["C", "C", "C", "C", "C", "Cl", "C", "C", "O", "O", "H", "H", "H", "H", "H", "H", "H", "H", "H", "H", "H"],
 "positions": [[-4.997, -1.766, -2.834], [-4.252, -0.099, -1.103], [-2.601, 2.135, -1.642], [-0.111, 2.025, -0.182], [1.498, -0.26, -0.821], [2.492, -0.096, -4.068], [3.851, -0.461, 0.803], [3.239, -1.156, 3.492], [1.235, -1.918, 4.249], [5.266, -0.873, 5.005], [-4.439, -1.573, -4.794], [-6.176, -3.358, -2.342], [-4.823, -0.36, 0.851], [-3.586, 3.866, -1.099], [-2.223, 2.251, -3.664], [-0.516, 1.935, 1.842], [0.99, 3.735, -0.53], [0.385, -1.98, -0.675], [5.106, -1.925, 0.072], [4.922, 1.297, 0.783], [4.749, -1.419, 6.666]]}

Bonds of each atom but hydrogen, with their lengths:
C1: C2 2.516, H11 2.047, H12 2.041
C2: C1 2.516, C3 2.830, H13 2.052
C3: C2 2.830, C4 2.889, H14 2.064, H15 2.060
C4: C3 2.889, C5 2.867, H16 2.066, H17 2.063
C5: C4 2.867, Cl6 3.400, C7 2.866, H18 2.054
Cl6: C5 3.400
C7: C5 2.866, C8 2.844, H19 2.062, H20 2.059
C8: C7 2.844, O9 2.274, O10 2.545
O9: C8 2.274
O10: C8 2.545, H21 1.823

Double bonds: C1=C2, C8=O9

SMILES: C=CCC[C@@H](Cl)CC(=O)O


{"atoms": ["C", "C", "C", "C", "O", "C", "C", "C", "C", "O", "H", "H", "H", "H", "H", "H", "H", "H", "H", "H"],
 "positions": [[5.467, -2.66, 2.444], [3.709, -1.254, 2.791], [1.657, 0.559, 3.152], [2.658, 3.147, 2.319], [1.734, 4.37, 0.638], [-0.741, -0.043, 1.761], [-0.91, -1.604, -0.204], [-3.205, -1.754, -1.842], [-2.928, 0.089, -4.055], [-2.86, 2.631, -3.253], [6.993, -3.931, 2.158], [1.292, 0.714, 5.183], [4.33, 3.822, 3.361], [-2.373, 1.06, 2.321], [0.752, -2.657, -0.787], [-3.466, -3.661, -2.582], [-4.89, -1.236, -0.775], [-4.559, -0.072, -5.299], [-1.242, -0.391, -5.155], [-1.415, 2.871, -2.171]]}

Bonds of each atom but hydrogen, with their lengths:
C1: C2 2.278, H11 2.006
C2: C1 2.278, C3 2.762
C3: C2 2.762, C4 2.897, C6 2.837, H12 2.069
C4: C3 2.897, O5 2.275, H13 2.083
O5: C4 2.275
C6: C3 2.837, C7 2.515, H14 2.048
C7: C6 2.515, C8 2.824, H15 2.052
C8: C7 2.824, C9 2.893, H16 2.062, H17 2.061
C9: C8 2.893, O10 2.666, H18 2.058, H19 2.070
O10: C9 2.666, H20 1.821

Double bonds: C4=O5, C6=C7
Triple bond: C1#C2

SMILES: C#C[C@@H](C=O)/C=C/CCO